Computed geometry (gas phase, Å, at the energy minimum):

29
C8H15O5P
C -0.1723 0.0670 3.4136
H -1.2763 -0.5188 -2.8824
O 2.2606 -1.6484 -2.7213
H 0.9569 -1.4243 0.0809
H -0.5661 0.3156 4.3924
H -2.3835 0.0202 -1.6107
C -1.5058 -0.5879 -1.8170
H 1.6749 3.5125 0.8287
C 0.6283 3.7556 0.9936
C -1.6225 -2.0545 -1.4132
H 0.4612 3.9991 2.0406
H 0.9036 -0.0809 3.4643
O 1.6010 0.8862 1.0810
H -2.2731 -2.6269 -2.0714
P 0.1784 1.2172 1.1334
H 0.1727 0.7755 -1.4910
C 1.9096 -1.0402 -1.7391
O -0.2016 2.6478 0.6127
O -0.7565 0.2790 0.2860
C 0.6476 -1.3218 -0.9600
H 0.1292 -2.7447 -2.4837
H 0.0169 -3.4155 -0.8635
C -0.2978 -0.0979 -1.0369
H 0.3298 4.5892 0.3685
H -0.6571 -0.8323 3.0385
H -2.0195 -2.1251 -0.3995
C -0.1666 -2.5232 -1.4579
O -0.4784 1.1778 2.5587
H 2.5063 -0.2003 -1.3454

Structure: COP(=O)(OC)O[C@@H]1CCC[C@H]1C=O

46
C14H23FN6O2
C -3.1488 -1.5881 2.2118
H -3.0384 -1.4548 3.2981
H -2.9592 -1.2462 -1.2216
H 0.1860 2.2264 1.5019
N -1.6189 -4.4748 -3.4059
H -1.2170 0.6806 -0.3524
H -2.5391 -2.4302 1.8940
C 2.5380 2.5963 0.5536
H -4.1930 -1.8105 1.9984
C 3.7940 1.9312 1.1739
H 3.6518 0.8540 1.2496
F 0.4514 -4.9107 -2.4606
N 0.3756 1.5042 0.8304
H 2.0738 3.3020 1.2435
N -2.5013 -3.5017 -3.3551
N -2.7473 -0.4021 1.4688
O 1.7892 0.7342 -0.7517
H 2.3811 3.3542 -1.5202
H 0.1913 -1.0729 -1.5200
O -0.8217 -1.9068 0.0773
H 0.9166 -2.5459 -0.8766
C -0.0336 -2.0581 -1.1040
C -3.5588 0.7478 1.8272
C 1.5479 1.5367 0.1390
H 5.4816 3.1338 0.5153
C -2.7878 -1.3550 -2.2907
N 4.2926 2.5805 -1.0978
H -3.4548 1.0194 2.8888
H 5.6350 1.4386 0.0565
H 3.9813 1.7149 -1.5253
C -0.6252 0.5340 0.5431
H 3.3805 4.3305 -0.4339
H -3.7249 -1.4643 -2.8266
H -2.2509 -0.4849 -2.6658
H -4.6068 0.5271 1.6329
N -2.0196 -2.5540 -2.5481
H -1.0637 0.1646 2.6911
C -1.3640 -0.1232 1.6805
H 3.9984 2.3146 2.1719
C 3.0969 3.3113 -0.7024
C -0.5984 -4.1246 -2.6191
H -3.2668 1.6045 1.2211
C 4.9285 2.2564 0.1763
C -0.8067 -2.8949 -2.0474
C -0.3502 -0.9019 0.9010
H 0.6055 -1.0921 1.3792

Structure: CN(C)[C@@H]1[C@@H](NC(=O)[C@H]2CCNC2)[C@@H]1OCc1c(F)nnn1C